**Computed conformers (isolated molecules, atoms numbered as in the SMILES, hydrogens last, machine-learned potential, ±0.4 kJ/mol)**

CC(=O)[C@]1(C(F)F)CC[C@]2(NN)CC[C@]2(B(O)OC(C)C)N1

conformer: shape | energy above the lowest (kJ/mol)
1: C1-C2-C4-C5 -56°; C2-C4-C5-F6 72°; C9-C10-N11-N12 60°; C10-N11-N12-H32 -91°; C14-C15-B16-O17 69° | 0.0
2: C1-C2-C4-C5 -166°; C2-C4-C5-F6 -79°; C9-C10-N11-N12 -59°; C10-N11-N12-H32 -81°; C14-C15-B16-O17 14°; hydrogen bond N22-H···O18 2.16 Å | 18.9
3: C1-C2-C4-C5 -81°; C2-C4-C5-F6 72°; C9-C10-N11-N12 -59°; C10-N11-N12-H32 -86°; C14-C15-B16-O17 38°; hydrogen bond N11-H···O17 2.28 Å | 22.9
4: C1-C2-C4-C5 -81°; C2-C4-C5-F6 -48°; C9-C10-N11-N12 -61°; C10-N11-N12-H32 89°; C14-C15-B16-O17 131°; C2 on C4 equatorial; C5 on C4 axial; N11 on C10 equatorial; C13 on C10 axial; C14 on C15 axial; B16 on C15 axial; hydrogen bond N11-H···O17 2.26 Å | 28.8
5: C1-C2-C4-C5 100°; C2-C4-C5-F6 -61°; C9-C10-N11-N12 -70°; C10-N11-N12-H32 150°; C14-C15-B16-O17 -123°; hydrogen bond N11-H···O18 2.18 Å | 33.7

CC(=O)[C@]1(C(F)F)CC[C@@]2(NN)CC[C@@]2(B(O)OC(C)C)N1

1: C1-C2-C4-C5 -84°; C2-C4-C5-F6 -52°; C9-C10-N11-N12 65°; C10-N11-N12-H32 151°; C14-C15-B16-O17 26° | 0.0
2: C1-C2-C4-C5 72°; C2-C4-C5-F6 49°; C9-C10-N11-N12 56°; C10-N11-N12-H32 -95°; C14-C15-B16-O17 106°; hydrogen bond N11-H···O18 2.20 Å; hydrogen bond O17-H···O3 1.87 Å | 4.9
3: C1-C2-C4-C5 85°; C2-C4-C5-F6 58°; C9-C10-N11-N12 -179°; C10-N11-N12-H32 -27°; C14-C15-B16-O17 -156° | 6.0
4: C1-C2-C4-C5 73°; C2-C4-C5-F6 -178°; C9-C10-N11-N12 60°; C10-N11-N12-H32 85°; C14-C15-B16-O17 -116°; C2 on C4 axial; C5 on C4 equatorial; N11 on C10 equatorial; C13 on C10 axial; C14 on C15 axial; B16 on C15 axial; hydrogen bond N11-H···O17 2.16 Å | 11.5
5: C1-C2-C4-C5 92°; C2-C4-C5-F6 -51°; C9-C10-N11-N12 74°; C10-N11-N12-H32 86°; C14-C15-B16-O17 -146° | 13.7